# Calculated bond dissociation enthalpy by substituent (gas phase, 298.15 K, ±0.5 kcal/mol)

| substituent | molecule | product | bond dissociation enthalpy (kcal/mol) |
| --- | --- | --- | --- |
| chloro | O=C(O)COc1cccc(Cl)c1 | [O]CC(=O)O + Clc1c[c]ccc1 | 101.6 |
| methoxy | COc1cccc(OCC(=O)O)c1 | COc1c[c]ccc1 + [O]CC(=O)O | 101.6 |
| hydroxymethyl | O=C(O)COc1cccc(CO)c1 | [O]CC(=O)O + OCc1c[c]ccc1 | 102.1 |
| methoxycarbonyl | COC(=O)c1cccc(OCC(=O)O)c1 | COC(=O)c1c[c]ccc1 + [O]CC(=O)O | 102.3 |
| carbamoyl | NC(=O)c1cccc(OCC(=O)O)c1 | NC(=O)c1c[c]ccc1 + [O]CC(=O)O | 102.4 |
| acetyl | CC(=O)c1cccc(OCC(=O)O)c1 | CC(=O)c1c[c]ccc1 + [O]CC(=O)O | 102.4 |
| formyl | O=Cc1cccc(OCC(=O)O)c1 | O=Cc1c[c]ccc1 + [O]CC(=O)O | 102.5 |
| nitro | O=C(O)COc1cccc([N+](=O)[O-])c1 | [O]CC(=O)O + O=[N+]([O-])c1c[c]ccc1 | 102.6 |

| substituent | molecule | product | bond dissociation enthalpy (kcal/mol) |
| --- | --- | --- | --- |
| bromo | FC(F)(F)N1CCN(Br)CC1 | FC(F)(F)N1[CH]CN(Br)CC1 + [H] | 95.2 |
| H | FC(F)(F)N1CCNCC1 | FC(F)(F)N1[CH]CNCC1 + [H] | 96.1 |
| vinyl | C=CN1CCN(C(F)(F)F)CC1 | C=CN1C[CH]N(C(F)(F)F)CC1 + [H] | 96.3 |
| ethyl | CCN1CCN(C(F)(F)F)CC1 | CCN1C[CH]N(C(F)(F)F)CC1 + [H] | 96.4 |
| ethynyl | C#CN1CCN(C(F)(F)F)CC1 | C#CN1C[CH]N(C(F)(F)F)CC1 + [H] | 96.6 |
| trifluoromethyl | FC(F)(F)N1CCN(C(F)(F)F)CC1 | FC(F)(F)N1[CH]CN(C(F)(F)F)CC1 + [H] | 96.7 |
| acetyl | CC(=O)N1CCN(C(F)(F)F)CC1 | CC(=O)N1C[CH]N(C(F)(F)F)CC1 + [H] | 96.7 |
| methylthio | CSN1CCN(C(F)(F)F)CC1 | CSN1C[CH]N(C(F)(F)F)CC1 + [H] | 97.5 |

| substituent | molecule | product | bond dissociation enthalpy (kcal/mol) |
| --- | --- | --- | --- |
| dimethylamino | CN(C)COC(=O)c1cccc(Br)c1 | CN(C)COC(=O)c1c[c]cc(Br)c1 + [H] | 113.0 |
| phenyl | O=C(OCc1ccccc1)c1cccc(Br)c1 | O=C(OCc1ccccc1)c1c[c]cc(Br)c1 + [H] | 113.1 |
| methyl | CCOC(=O)c1cccc(Br)c1 | CCOC(=O)c1c[c]cc(Br)c1 + [H] | 113.1 |
| H | COC(=O)c1cccc(Br)c1 | COC(=O)c1c[c]cc(Br)c1 + [H] | 113.1 |
| methoxycarbonyl | COC(=O)COC(=O)c1cccc(Br)c1 | COC(=O)COC(=O)c1c[c]cc(Br)c1 + [H] | 113.2 |
| carboxy | O=C(O)COC(=O)c1cccc(Br)c1 | O=C(O)COC(=O)c1c[c]cc(Br)c1 + [H] | 113.2 |
| cyano | N#CCOC(=O)c1cccc(Br)c1 | N#CCOC(=O)c1c[c]cc(Br)c1 + [H] | 113.4 |
| nitro | O=C(OC[N+](=O)[O-])c1cccc(Br)c1 | O=C(OC[N+](=O)[O-])c1c[c]cc(Br)c1 + [H] | 113.4 |